## Calculated effects of one substituent (gas phase, 298.15 K, ±0.5 kcal/mol)

### Deprotonation enthalpy

substituent: molecule; product; deprotonation enthalpy (kcal/mol)
chloro: CCCC(O)CCl; CCCC([O-])CCl; 364.3
formyl: CCCC(O)CC=O; CCCC([O-])CC=O; 364.7
phenyl: CCCC(O)Cc1ccccc1; CCCC([O-])Cc1ccccc1; 368.2
isopropyl: CCCC(O)CC(C)C; CCCC([O-])CC(C)C; 370.6
ethyl: CCCC(O)CCC; CCCC([O-])CCC; 372.2

### Proton affinity

substituent: molecule; product; proton affinity (kcal/mol)
formyl: O=CC1COC(=O)C1; O=CC1C[OH+]C(=O)C1; 180.2
cyanomethyl: N#CCC1COC(=O)C1; N#CCC1C[OH+]C(=O)C1; 180.6
trimethylsilyl: C[Si](C)(C)C1COC(=O)C1; C[Si](C)(C)C1C[OH+]C(=O)C1; 188.1
hydroxymethyl: O=C1CC(CO)CO1; O=C1CC(CO)C[OH+]1; 190.1
methoxymethyl: COCC1COC(=O)C1; COCC1C[OH+]C(=O)C1; 191.6

H: C=C(C)C(=O)C=O; C=C(C)C(=O)C=[OH+]; 184.3
methoxycarbonyl: C=C(C)C(=O)C(=O)C(=O)OC; C=C(C)C(=O)C(=[OH+])C(=O)OC; 187.8
tert-butyl: C=C(C)C(=O)C(=O)C(C)(C)C; C=C(C)C(=O)C(=[OH+])C(C)(C)C; 194.6
isopropyl: C=C(C)C(=O)C(=O)C(C)C; C=C(C)C(=O)C(=[OH+])C(C)C; 194.6
acetamido: C=C(C)C(=O)C(=O)NC(C)=O; C=C(C)C(=O)C(=[OH+])NC(C)=O; 204.8